Enthalpies of isomers (computed, isolated molecules, 298.15 K):

C11H12FNO (±0.2 kcal/mol)

isomer: enthalpy above the lowest of these (kcal/mol)
- C=CC/C(Cc1ccc(F)cc1)=N\O: 0.0
- C=CC/C(Cc1ccc(F)cc1)=N/O: 0.0

C9H10Cl2 (±0.5 kcal/mol)

- ClC[C@H](Cl)Cc1ccccc1: 0.0
- ClC(Cl)CCc1ccccc1: 2.4

C11H15NO (±0.6 kcal/mol)

- CC(=O)N(C)Cc1ccc(C)cc1: 0.0
- CC(=O)N(C)CCc1ccccc1: 0.9
- CCN(C)C(=O)Cc1ccccc1: 2.4
- CCC(=O)N(C)Cc1ccccc1: 2.6
- CN(C)C(=O)CCc1ccccc1: 3.4
- NCCC(=O)CCc1ccccc1: 8.9

C7H12O4 (±0.2 kcal/mol)

- O=C(O)C/C=C\[C@H](O)CCO: 0.0
- O=C(O)C/C=C/[C@H](O)CCO: 0.6